Calculated geometry (isolated molecules, Å, at the energy minimum):

CSC/C=C/C=O, C5H8OS:

15
CSC/C=C/C=O
C -1.9326 1.1712 0.3460
S -1.7111 0.7752 -1.3956
C -0.6612 -0.6942 -1.2290
C 0.6764 -0.3385 -0.6853
C 1.1257 -0.7006 0.5226
C 2.4467 -0.2663 0.9871
O 2.9167 -0.5590 2.0644
H -2.5492 2.0656 0.3867
H -2.4453 0.3616 0.8617
H -0.9787 1.3735 0.8272
H -0.5767 -1.0941 -2.2392
H -1.1626 -1.4326 -0.6042
H 1.2973 0.2958 -1.3104
H 0.5446 -1.3229 1.1920
H 3.0099 0.3652 0.2761

Rotational constants (GHz): 5.365, 0.889, 0.810

COCNCC(=O)N[C@H]1CNCC[C@@H]1CN, C10H22N4O2:

38
COCNCC(=O)N[C@H]1CNCC[C@@H]1CN
C -3.0985 4.8030 -2.1678
O -2.5511 3.5317 -1.9093
C -1.4497 3.2612 -2.7678
N -0.8677 1.9962 -2.4953
C -0.3776 1.8428 -1.1416
C -0.1136 0.3744 -0.8769
O -0.7842 -0.4954 -1.4159
N 0.8684 0.1111 0.0121
C 1.2254 -1.2281 0.4515
C 2.7509 -1.3245 0.5284
N 3.2478 -2.6005 1.0099
C 2.6404 -2.9649 2.2866
C 1.1176 -2.9464 2.2586
C 0.5842 -1.5932 1.7932
C -0.9424 -1.5791 1.7317
N -1.4459 -2.5411 0.7536
H -2.3598 5.5948 -2.0059
H -3.4655 4.8761 -3.1965
H -3.9295 4.9468 -1.4839
H -0.6954 4.0461 -2.6309
H -1.7883 3.2802 -3.8077
H -1.5013 1.2338 -2.7004
H -1.1004 2.1781 -0.3874
H 0.5356 2.4282 -1.0131
H 1.3654 0.8902 0.4090
H 0.8600 -1.9139 -0.3151
H 3.1159 -0.5478 1.2117
H 3.1781 -1.1191 -0.4533
H 3.0431 -3.3183 0.3249
H 3.0110 -3.9485 2.5732
H 3.0051 -2.2541 3.0343
H 0.7465 -3.7183 1.5815
H 0.7198 -3.1720 3.2515
H 0.8939 -0.8292 2.5195
H -1.3183 -1.8603 2.7171
H -1.2866 -0.5558 1.5396
H -2.4117 -2.7602 0.9509
H -1.4213 -2.1238 -0.1700

Rotational constants (GHz): 1.205, 0.199, 0.185

COC(=O)c1nncc(C)c1CN[C@]1(C(N)=O)CCCS1, C13H18N4O3S:

39
COC(=O)c1nncc(C)c1CN[C@]1(C(N)=O)CCCS1
C 3.0717 1.3164 -2.6817
O 2.2127 1.7832 -1.6310
C 2.5368 1.3293 -0.4165
O 3.4743 0.6104 -0.1834
C 1.5841 1.8254 0.6304
N 1.5200 3.1442 0.7504
N 0.7095 3.6657 1.6736
C -0.0171 2.8470 2.4211
C -0.0124 1.4485 2.3309
C -0.9349 0.6344 3.1874
C 0.8430 0.9080 1.3882
C 0.9656 -0.5648 1.0932
N 0.7111 -0.8337 -0.3283
C -0.6903 -1.0650 -0.6707
C -1.4663 0.2644 -0.5617
N -0.9283 1.2976 -1.2385
O -2.5024 0.3443 0.0781
C -1.4014 -2.1717 0.1167
C -2.4905 -2.7455 -0.7743
C -1.8226 -3.0417 -2.1097
S -0.7347 -1.6185 -2.4259
H 2.6975 1.7781 -3.5875
H 3.0175 0.2327 -2.7479
H 4.0968 1.6183 -2.4882
H -0.6618 3.3408 3.1371
H -0.4063 -0.1648 3.7041
H -1.4101 1.2657 3.9351
H -1.7196 0.1910 2.5721
H 1.9910 -0.8706 1.2968
H 0.3091 -1.1358 1.7523
H 1.2482 -1.6352 -0.6340
H 0.0119 1.2502 -1.5933
H -1.3626 2.1974 -1.1396
H -1.8104 -1.7812 1.0460
H -0.6624 -2.9444 0.3459
H -3.2754 -2.0017 -0.9043
H -2.9339 -3.6457 -0.3481
H -2.5303 -3.1202 -2.9311
H -1.2272 -3.9524 -2.0638

Rotational constants (GHz): 0.428, 0.260, 0.198

N#C[C@](N)(CF)Cc1ccc(N)cc1, C10H12FN3:

26
N#C[C@](N)(CF)Cc1ccc(N)cc1
N 1.9876 1.8744 1.7793
C 1.3979 1.9162 0.7849
C 0.6396 1.9465 -0.4915
N 1.3131 1.2319 -1.5605
C 0.4742 3.3948 -0.9215
F 1.7147 3.9515 -1.1726
C -0.7601 1.3442 -0.2610
C -0.7302 -0.1168 0.0912
C -0.8073 -1.0947 -0.9002
C -0.7442 -2.4458 -0.5860
C -0.6027 -2.8571 0.7402
N -0.6014 -4.2129 1.0687
C -0.5341 -1.8834 1.7388
C -0.5957 -0.5363 1.4152
H 1.4419 0.2615 -1.3016
H 2.2264 1.6361 -1.7235
H -0.0102 3.9824 -0.1432
H -0.1007 3.4218 -1.8455
H -1.2543 1.9112 0.5295
H -1.3177 1.4918 -1.1868
H -0.9184 -0.7957 -1.9346
H -0.8150 -3.1873 -1.3714
H -0.2853 -4.8198 0.3314
H -0.1502 -4.4288 1.9414
H -0.4363 -2.1849 2.7735
H -0.5318 0.1992 2.2062

Rotational constants (GHz): 1.689, 0.353, 0.324

C/C(=C\C#N)C(N)=O, C5H6N2O:

14
C/C(=C\C#N)C(N)=O
C -0.7912 1.0592 0.1938
C 0.2507 -0.0070 0.0698
C 1.5178 0.1337 0.4860
C 1.9919 1.3331 1.0957
N 2.3756 2.3076 1.5914
C -0.0814 -1.3383 -0.5513
N -1.3653 -1.4834 -0.9642
O 0.7455 -2.2216 -0.6700
H -1.6293 0.7139 0.8009
H -0.3825 1.9509 0.6615
H -1.1777 1.3405 -0.7871
H 2.2116 -0.6854 0.3600
H -1.6218 -2.3509 -1.3980
H -2.0438 -0.7524 -0.8884

Rotational constants (GHz): 4.768, 1.222, 0.978